# Bond lengths and angles, calculated (gas phase, atoms numbered as in the SMILES, hydrogens last)

## O=[N+]([O-])CCCOc1ccccc1

bond: length (Å)
O1=N2: 1.222
N2-O3: 1.219
N2-C4: 1.502
C4-C5: 1.512
C5-C6: 1.513
C6-O7: 1.418
O7-C8: 1.364
C8:C9: 1.395
C9:C10: 1.385
C10:C11: 1.394
C11:C12: 1.386
C12:C13: 1.395
C13:C8: 1.391

angle: value (degrees)
O1-N2-O3: 125.2
O1-N2-C4: 118.1
O3-N2-C4: 116.7
N2-C4-C5: 112.4
C4-C5-C6: 112.9
C5-C6-O7: 107.1
C6-O7-C8: 117.3
O7-C8-C9: 115.6
O7-C8-C13: 124.2
C9-C8-C13: 120.2
C8-C9-C10: 119.9
C9-C10-C11: 120.5
C10-C11-C12: 119.3
C11-C12-C13: 121.0

## CP(C)/C=C/C(=O)OCCO

bond: length (Å)
C1-P2: 1.839
P2-C3: 1.839
P2-C4: 1.819
C4=C5: 1.336
C5-C6: 1.481
C6=O7: 1.212
C6-O8: 1.335
O8-C9: 1.446
C9-C10: 1.520
C10-O11: 1.407

angle: value (degrees)
C1-P2-C3: 98.6
C1-P2-C4: 98.2
C3-P2-C4: 98.0
P2-C4-C5: 122.4
C4-C5-C6: 120.6
C5-C6-O7: 124.8
C5-C6-O8: 111.0
O7-C6-O8: 124.2
C6-O8-C9: 117.2
O8-C9-C10: 114.0
C9-C10-O11: 114.3

## CP(C)/C=C\C(=O)OCCO

bond: length (Å)
C1-P2: 1.835
P2-C3: 1.838
P2-C4: 1.825
C4=C5: 1.341
C5-C6: 1.478
C6=O7: 1.206
C6-O8: 1.343
O8-C9: 1.439
C9-C10: 1.508
C10-O11: 1.409

angle: value (degrees)
C1-P2-C3: 99.4
C1-P2-C4: 98.1
C3-P2-C4: 99.9
P2-C4-C5: 128.6
C4-C5-C6: 125.9
C5-C6-O7: 123.9
C5-C6-O8: 112.3
O7-C6-O8: 123.8
C6-O8-C9: 116.3
O8-C9-C10: 105.8
C9-C10-O11: 112.2

## C=CCCCCc1ccc(F)cc1

bond: length (Å)
C1=C2: 1.332
C2-C3: 1.497
C3-C4: 1.530
C4-C5: 1.521
C5-C6: 1.531
C6-C7: 1.505
C7:C8: 1.396
C8:C9: 1.389
C9:C10: 1.383
C10-F11: 1.345
C10:C12: 1.381
C12:C13: 1.392
C13:C7: 1.393

angle: value (degrees)
C1-C2-C3: 124.9
C2-C3-C4: 112.6
C3-C4-C5: 113.0
C4-C5-C6: 113.0
C5-C6-C7: 112.7
C6-C7-C8: 120.3
C6-C7-C13: 121.4
C8-C7-C13: 118.3
C7-C8-C9: 121.4
C8-C9-C10: 118.4
C9-C10-F11: 118.9
C9-C10-C12: 122.1
F11-C10-C12: 119.0
C10-C12-C13: 118.4